**Bonds broken and formed (computed, gas phase, 298.15 K, bond dissociation enthalpies in kJ/mol, machine-learned potential, ±2 kJ/mol)**

CC(C)C(C)CCCN + chloromethane, CCl → ethylamine, CCN + CC(C)C(C)CCCl: ΔH -10 kJ/mol
  broken: C-C in CC(C)C(C)CCCN 341, C-Cl in chloromethane, CCl 350
  formed: C-C in ethylamine, CCN 345, C-Cl in CC(C)C(C)CCCl 356